## Enthalpies of homolysis (calculated, gas phase, 298.15 K, some bonds left out, ±0.5 kcal/mol)

### CC(C)C=NC(=O)CN(C)C

{"bond": "C-H", "radicals_formed": "[CH2]C(C)C=NC(=O)CN(C)C + hydrogen atom ([H])", "enthalpy_of_homolysis_kcal_per_mol": 102.2}
{"bond": "C-H", "radicals_formed": "CC(C)[C]=NC(=O)CN(C)C + hydrogen atom ([H])", "enthalpy_of_homolysis_kcal_per_mol": 97.3}
{"bond": "C-H", "radicals_formed": "[CH2]N(C)CC(=O)N=CC(C)C + hydrogen atom ([H])", "enthalpy_of_homolysis_kcal_per_mol": 92.5}
{"bond": "C-C", "radicals_formed": "isopropyl radical (C[CH]C) + [CH]=NC(=O)CN(C)C", "enthalpy_of_homolysis_kcal_per_mol": 90.3}
{"bond": "C-H", "radicals_formed": "C[C](C)C=NC(=O)CN(C)C + hydrogen atom ([H])", "enthalpy_of_homolysis_kcal_per_mol": 82.4}
{"bond": "C-N", "radicals_formed": "C[N]CC(=O)N=CC(C)C + methyl radical ([CH3])", "enthalpy_of_homolysis_kcal_per_mol": 78.7}
{"bond": "C-C", "radicals_formed": "methyl radical ([CH3]) + C[CH]C=NC(=O)CN(C)C", "enthalpy_of_homolysis_kcal_per_mol": 76.0}
{"bond": "C-H", "radicals_formed": "CC(C)C=NC(=O)[CH]N(C)C + hydrogen atom ([H])", "enthalpy_of_homolysis_kcal_per_mol": 76.0}
{"bond": "C-N", "radicals_formed": "CC(C)C=[N] + CN(C)C[C]=O", "enthalpy_of_homolysis_kcal_per_mol": 74.3}
{"bond": "C-N", "radicals_formed": "[CH2]C(=O)N=CC(C)C + C[N]C", "enthalpy_of_homolysis_kcal_per_mol": 72.8}
{"bond": "C-C", "radicals_formed": "CC(C)C=N[C]=O + [CH2]N(C)C", "enthalpy_of_homolysis_kcal_per_mol": 63.1}

### CC(C)C=NC(=O)Cc1ccc([N+](=O)[O-])cc1

{"bond": "C-H", "radicals_formed": "CC(C)C=NC(=O)Cc1c[c]c([N+](=O)[O-])cc1 + hydrogen atom ([H])", "enthalpy_of_homolysis_kcal_per_mol": 115.5}
{"bond": "C-H", "radicals_formed": "CC(C)C=NC(=O)Cc1[c]cc([N+](=O)[O-])cc1 + hydrogen atom ([H])", "enthalpy_of_homolysis_kcal_per_mol": 113.7}
{"bond": "C-H", "radicals_formed": "[CH2]C(C)C=NC(=O)Cc1ccc([N+](=O)[O-])cc1 + hydrogen atom ([H])", "enthalpy_of_homolysis_kcal_per_mol": 102.0}
{"bond": "C-C", "radicals_formed": "[CH2]C(=O)N=CC(C)C + O=[N+]([O-])c1cc[c]cc1", "enthalpy_of_homolysis_kcal_per_mol": 99.0}
{"bond": "C-H", "radicals_formed": "CC(C)[C]=NC(=O)Cc1ccc([N+](=O)[O-])cc1 + hydrogen atom ([H])", "enthalpy_of_homolysis_kcal_per_mol": 98.0}
{"bond": "C-C", "radicals_formed": "isopropyl radical (C[CH]C) + [CH]=NC(=O)Cc1ccc([N+](=O)[O-])cc1", "enthalpy_of_homolysis_kcal_per_mol": 92.3}
{"bond": "C-H", "radicals_formed": "CC(C)C=NC(=O)[CH]c1ccc([N+](=O)[O-])cc1 + hydrogen atom ([H])", "enthalpy_of_homolysis_kcal_per_mol": 84.9}
{"bond": "C-H", "radicals_formed": "C[C](C)C=NC(=O)Cc1ccc([N+](=O)[O-])cc1 + hydrogen atom ([H])", "enthalpy_of_homolysis_kcal_per_mol": 82.8}
{"bond": "C-N", "radicals_formed": "CC(C)C=[N] + O=[C]Cc1ccc([N+](=O)[O-])cc1", "enthalpy_of_homolysis_kcal_per_mol": 78.2}
{"bond": "C-C", "radicals_formed": "methyl radical ([CH3]) + C[CH]C=NC(=O)Cc1ccc([N+](=O)[O-])cc1", "enthalpy_of_homolysis_kcal_per_mol": 76.2}
{"bond": "C-C", "radicals_formed": "CC(C)C=N[C]=O + [CH2]c1ccc([N+](=O)[O-])cc1", "enthalpy_of_homolysis_kcal_per_mol": 60.6}

### CC(C)CC(=O)N=CC#N

{"bond": "C-C", "radicals_formed": "[CH]=NC(=O)CC(C)C + [C]#N", "enthalpy_of_homolysis_kcal_per_mol": 114.2}
{"bond": "C-H", "radicals_formed": "[CH2]C(C)CC(=O)N=CC#N + hydrogen atom ([H])", "enthalpy_of_homolysis_kcal_per_mol": 102.0}
{"bond": "C-H", "radicals_formed": "C[C](C)CC(=O)N=CC#N + hydrogen atom ([H])", "enthalpy_of_homolysis_kcal_per_mol": 97.2}
{"bond": "C-H", "radicals_formed": "CC(C)CC(=O)N=[C]C#N + hydrogen atom ([H])", "enthalpy_of_homolysis_kcal_per_mol": 97.1}
{"bond": "C-H", "radicals_formed": "CC(C)[CH]C(=O)N=CC#N + hydrogen atom ([H])", "enthalpy_of_homolysis_kcal_per_mol": 91.8}
{"bond": "C-C", "radicals_formed": "methyl radical ([CH3]) + C[CH]CC(=O)N=CC#N", "enthalpy_of_homolysis_kcal_per_mol": 88.9}
{"bond": "C-C", "radicals_formed": "isopropyl radical (C[CH]C) + [CH2]C(=O)N=CC#N", "enthalpy_of_homolysis_kcal_per_mol": 83.2}
{"bond": "C-N", "radicals_formed": "CC(C)C[C]=O + [N]=CC#N", "enthalpy_of_homolysis_kcal_per_mol": 78.0}
{"bond": "C-C", "radicals_formed": "[CH2]C(C)C + N#CC=N[C]=O", "enthalpy_of_homolysis_kcal_per_mol": 65.0}